# Computed bond dissociation enthalpies (gas phase, 298.15 K, some bonds left out, ±0.02 eV)

## O=[N+]([O-])c1nc(S)cs1

{"bond": "C-S", "radicals_formed": "O=[N+]([O-])c1n[c]cs1 + sulfanyl radical, [SH]", "bond_dissociation_enthalpy_ev": 3.897}
{"bond": "S-H", "radicals_formed": "O=[N+]([O-])c1nc([S])cs1 + hydrogen atom, [H]", "bond_dissociation_enthalpy_ev": 3.551}
{"bond": "C-H", "radicals_formed": "O=[N+]([O-])c1nc(S)[c]s1 + hydrogen atom, [H]", "bond_dissociation_enthalpy_ev": 5.170}

## OB(O)OCC1CC1

{"bond": "B-O", "radicals_formed": "hydroxyl radical, [OH] + O[B]OCC1CC1", "bond_dissociation_enthalpy_ev": 6.431}
{"bond": "B-O", "radicals_formed": "O[B]O + [O]CC1CC1", "bond_dissociation_enthalpy_ev": 5.891}
{"bond": "C-O", "radicals_formed": "[O]B(O)O + [CH2]C1CC1", "bond_dissociation_enthalpy_ev": 4.103}
{"bond": "C-C", "radicals_formed": "[CH2]OB(O)O + [CH]1CC1", "bond_dissociation_enthalpy_ev": 4.231}
{"bond": "O-H", "radicals_formed": "[O]B(O)OCC1CC1 + hydrogen atom, [H]", "bond_dissociation_enthalpy_ev": 5.193}
{"bond": "C-H", "radicals_formed": "OB(O)O[CH]C1CC1 + hydrogen atom, [H]", "bond_dissociation_enthalpy_ev": 4.126}
{"bond": "C-H", "radicals_formed": "OB(O)OC[C]1CC1 + hydrogen atom, [H]", "bond_dissociation_enthalpy_ev": 4.657}
{"bond": "C-H", "radicals_formed": "OB(O)OCC1[CH]C1 + hydrogen atom, [H]", "bond_dissociation_enthalpy_ev": 4.726}

## CCOC1CCNCN1

{"bond": "C-C", "radicals_formed": "methyl radical, [CH3] + [CH2]OC1CCNCN1", "bond_dissociation_enthalpy_ev": 3.781}
{"bond": "C-O", "radicals_formed": "ethyl radical, [CH2]C + [O]C1CCNCN1", "bond_dissociation_enthalpy_ev": 3.716}
{"bond": "C-O", "radicals_formed": "CC[O] + [CH]1CCNCN1", "bond_dissociation_enthalpy_ev": 3.659}
{"bond": "C-H", "radicals_formed": "[CH2]COC1CCNCN1 + hydrogen atom, [H]", "bond_dissociation_enthalpy_ev": 4.458}
{"bond": "C-H", "radicals_formed": "C[CH]OC1CCNCN1 + hydrogen atom, [H]", "bond_dissociation_enthalpy_ev": 4.139}
{"bond": "C-H", "radicals_formed": "CCO[C]1CCNCN1 + hydrogen atom, [H]", "bond_dissociation_enthalpy_ev": 4.090}
{"bond": "C-H", "radicals_formed": "CCOC1[CH]CNCN1 + hydrogen atom, [H]", "bond_dissociation_enthalpy_ev": 4.412}
{"bond": "C-H", "radicals_formed": "CCOC1C[CH]NCN1 + hydrogen atom, [H]", "bond_dissociation_enthalpy_ev": 3.999}
{"bond": "N-H", "radicals_formed": "CCOC1CC[N]CN1 + hydrogen atom, [H]", "bond_dissociation_enthalpy_ev": 4.171}
{"bond": "C-H", "radicals_formed": "CCOC1CCN[CH]N1 + hydrogen atom, [H]", "bond_dissociation_enthalpy_ev": 4.041}
{"bond": "N-H", "radicals_formed": "CCOC1CCNC[N]1 + hydrogen atom, [H]", "bond_dissociation_enthalpy_ev": 4.161}

## BCC=O

{"bond": "C-B", "radicals_formed": "[BH2] + [CH2]C=O", "bond_dissociation_enthalpy_ev": 4.250}
{"bond": "C-C", "radicals_formed": "B[CH2] + formyl radical, [CH]=O", "bond_dissociation_enthalpy_ev": 3.314}
{"bond": "B-H", "radicals_formed": "[BH]CC=O + hydrogen atom, [H]", "bond_dissociation_enthalpy_ev": 4.540}
{"bond": "C-H", "radicals_formed": "B[CH]C=O + hydrogen atom, [H]", "bond_dissociation_enthalpy_ev": 3.912}
{"bond": "C-H", "radicals_formed": "BC[C]=O + hydrogen atom, [H]", "bond_dissociation_enthalpy_ev": 3.875}

## COCC#CCN(C)C

{"bond": "C-O", "radicals_formed": "methyl radical, [CH3] + CN(C)CC#CC[O]", "bond_dissociation_enthalpy_ev": 3.673}
{"bond": "C-O", "radicals_formed": "methoxy radical, C[O] + [CH2]C#CCN(C)C", "bond_dissociation_enthalpy_ev": 3.129}
{"bond": "C-C", "radicals_formed": "[CH2]OC + [C]#CCN(C)C", "bond_dissociation_enthalpy_ev": 5.134}
{"bond": "C-C", "radicals_formed": "[C]#CCOC + [CH2]N(C)C", "bond_dissociation_enthalpy_ev": 5.022}
{"bond": "C-N", "radicals_formed": "[CH2]C#CCOC + C[N]C", "bond_dissociation_enthalpy_ev": 2.946}
{"bond": "C-N", "radicals_formed": "C[N]CC#CCOC + methyl radical, [CH3]", "bond_dissociation_enthalpy_ev": 3.498}
{"bond": "C-H", "radicals_formed": "[CH2]OCC#CCN(C)C + hydrogen atom, [H]", "bond_dissociation_enthalpy_ev": 4.196}
{"bond": "C-H", "radicals_formed": "CO[CH]C#CCN(C)C + hydrogen atom, [H]", "bond_dissociation_enthalpy_ev": 3.656}
{"bond": "C-H", "radicals_formed": "COCC#C[CH]N(C)C + hydrogen atom, [H]", "bond_dissociation_enthalpy_ev": 3.497}
{"bond": "C-H", "radicals_formed": "[CH2]N(C)CC#CCOC + hydrogen atom, [H]", "bond_dissociation_enthalpy_ev": 4.037}

## COOCSC

{"bond": "C-O", "radicals_formed": "methyl radical, [CH3] + CSCO[O]", "bond_dissociation_enthalpy_ev": 2.951}
{"bond": "O-O", "radicals_formed": "methoxy radical, C[O] + CSC[O]", "bond_dissociation_enthalpy_ev": 1.609}
{"bond": "C-O", "radicals_formed": "CO[O] + [CH2]SC", "bond_dissociation_enthalpy_ev": 2.684}
{"bond": "C-S", "radicals_formed": "COOC[S] + methyl radical, [CH3]", "bond_dissociation_enthalpy_ev": 3.212}
{"bond": "C-H", "radicals_formed": "[CH2]SCOOC + hydrogen atom, [H]", "bond_dissociation_enthalpy_ev": 4.097}

## O=C1CCC(C2CC2)N1

{"bond": "C-C", "radicals_formed": "O=C1CC[CH]N1 + [CH]1CC1", "bond_dissociation_enthalpy_ev": 4.072}
{"bond": "C-H", "radicals_formed": "O=C1[CH]CC(C2CC2)N1 + hydrogen atom, [H]", "bond_dissociation_enthalpy_ev": 4.142}
{"bond": "C-H", "radicals_formed": "O=C1C[CH]C(C2CC2)N1 + hydrogen atom, [H]", "bond_dissociation_enthalpy_ev": 4.271}
{"bond": "C-H", "radicals_formed": "O=C1CC[C](C2CC2)N1 + hydrogen atom, [H]", "bond_dissociation_enthalpy_ev": 3.986}
{"bond": "C-H", "radicals_formed": "O=C1CCC([C]2CC2)N1 + hydrogen atom, [H]", "bond_dissociation_enthalpy_ev": 4.670}
{"bond": "C-H", "radicals_formed": "O=C1CCC(C2[CH]C2)N1 + hydrogen atom, [H]", "bond_dissociation_enthalpy_ev": 4.729}
{"bond": "N-H", "radicals_formed": "O=C1CCC(C2CC2)[N]1 + hydrogen atom, [H]", "bond_dissociation_enthalpy_ev": 4.712}